Computed conformers (isolated molecules, atoms numbered as in the SMILES, hydrogens last, from a machine-learned potential, ±0.4 kJ/mol)

**CSCC(=O)/N=C/c1ccccc1**

conformer: shape | energy above the lowest (kJ/mol)
1: C1-S2-C3-C4 -71°; S2-C3-C4-O5 94°; C3-C4-N6-C7 116°; N6-C7-C8-C9 179° | 0.0
2: C1-S2-C3-C4 -70°; S2-C3-C4-O5 93°; C3-C4-N6-C7 122°; N6-C7-C8-C9 -179° | 0.1
3: C1-S2-C3-C4 -69°; S2-C3-C4-O5 97°; C3-C4-N6-C7 129°; N6-C7-C8-C9 -177° | 0.3
4: C1-S2-C3-C4 -88°; S2-C3-C4-O5 -118°; C3-C4-N6-C7 -132°; N6-C7-C8-C9 1° | 3.5
5: C1-S2-C3-C4 65°; S2-C3-C4-O5 3°; C3-C4-N6-C7 141°; N6-C7-C8-C9 0° | 7.5

**C#CC[C@@H](C)O[N+](=O)[O-]**

1: C2-C3-C4-C5 68°; C3-C4-O6-N7 79°; C4-O6-N7-O8 3° | 0.0
2: C2-C3-C4-C5 66°; C3-C4-O6-N7 161°; C4-O6-N7-O8 -5° | 1.2
3: C2-C3-C4-C5 -56°; C3-C4-O6-N7 76°; C4-O6-N7-O8 -177° | 2.1
4: C2-C3-C4-C5 -177°; C3-C4-O6-N7 99°; C4-O6-N7-O8 12° | 6.6
5: C2-C3-C4-C5 71°; C3-C4-O6-N7 -66°; C4-O6-N7-O8 -176° | 11.5